Acidities (computed, gas phase, 298.15 K, from a machine-learned potential, ±0.03 eV)

O=C(C[N+](=O)[O-])c1cccc(C2CC2)c1

ion formed: atom | deprotonation enthalpy (eV)
O=C([CH-][N+](=O)[O-])c1cccc(C2CC2)c1: C | 14.444

C1CC2SCNC2CN1

C1CC2SCNC2C[N-]1: N | 16.511

N#Cc1ccc(CC(=O)C(=O)CO)cc1

N#Cc1ccc([CH-]C(=O)C(=O)CO)cc1: C | 13.881
N#Cc1ccc(CC(=O)C(=O)[CH-]O)cc1: C | 14.385
N#Cc1ccc(CC(=O)C(=O)C[O-])cc1: O | 15.183